## Reaction enthalpies from bond strengths, computed (isolated molecules, 298.15 K, bond dissociation enthalpies in kcal/mol, ±0.5 kcal/mol)

OCC1C=CC=CC=C1 + Cl -> OCCl + C1=CC=CCC=C1: ΔH 5.8 kcal/mol
  broken: C-C in OCC1C=CC=CC=C1 60.4, Cl-H in Cl 103.0
  formed: C-Cl in OCCl 83.2, C-H in C1=CC=CCC=C1 74.4